Calculated tautomers (isolated molecules, 298.15 K, ±0.3 kcal/mol):

tautomer A	tautomer B	ΔH (A to B) (kcal/mol)	ΔG (A to B) (kcal/mol)
CSCCC(C)=O	CSCC=C(C)O	7.4	8.8
CSCCC(C)=O	C=C(O)CCSC	11.2	12.9
CSCCC(N)=O	CSCC=C(N)O	19.7	19.8
CSCCC(N)=O	CSCCC(=N)O	11.7	12.0
N#CCCCC=O	N#CCCC=CO	9.4	9.5
NC(=O)CCCCO	N=C(O)CCCCO	14.6	14.1
NC(=O)CCCCO	NC(O)=CCCCO	21.9	22.3
NC(=O)CCCCl	NC(O)=CCCCl	23.4	23.8
NC(=O)CCCCl	N=C(O)CCCCl	12.1	12.7
NC(=O)CCCl	NC(O)=CCCl	20.7	21.0
NC(=O)CCCl	N=C(O)CCCl	11.9	12.2
NC(=O)CCF	N=C(O)CCF	12.2	12.4
NC(=O)CCF	NC(O)=CCF	21.5	21.8
NC(=O)CCO	NC(O)=CCO	22.5	23.1
NC(=O)CCO	N=C(O)CCO	13.7	14.3
NC(=O)CCON=O	N=C(O)CCON=O	11.6	11.9
NC(=O)CCON=O	NC(O)=CCON=O	20.3	21.3
NC(=O)CCP(=O)(O)O	NC(O)=CCP(=O)(O)O	21.2	20.9
NC(=O)CCP(=O)(O)O	N=C(O)CCP(=O)(O)O	13.7	14.2
NCCC[N+](=O)[O-]	NCCC=[N+]([O-])O	12.5	11.9
O=C(O)CCC1CCC1	OC(O)=CCC1CCC1	26.0	25.4